# Bonds broken and formed (computed, isolated molecules, 298.15 K, bond dissociation enthalpies in kJ/mol, machine-learned potential, ±2 kJ/mol)

O=CCOC(=O)CC=O + Cl → O=CCC(=O)Cl + O=CCO; broken C-O in O=CCOC(=O)CC=O 420, Cl-H in Cl 431; formed C-Cl in O=CCC(=O)Cl 348, O-H in O=CCO 454; ΔH 851 - 802 = 49 kJ/mol

CCCCCCCCc1ccccc1 + CCl → C + CCCCCCCCc1ccccc1Cl; broken H-C in CCCCCCCCc1ccccc1 470, C-Cl in CCl 350; formed H-C in C 438, C-Cl in CCCCCCCCc1ccccc1Cl 407; ΔH 820 - 845 = -25 kJ/mol